**Tautomeric equilibria (calculated, isolated molecules, 298.15 K, ±1.6 kJ/mol)**

{"tautomer_a": "CC(=O)OCC(C)(C)S", "tautomer_b": "C=C(O)OCC(C)(C)S", "delta_h_a_to_b_kj_per_mol": 108.2, "delta_g_a_to_b_kj_per_mol": 110.3, "b_at_equilibrium": "<1"}
{"tautomer_a": "CC(C)(Br)CC(=O)O", "tautomer_b": "CC(C)(Br)C=C(O)O", "delta_h_a_to_b_kj_per_mol": 94.8, "delta_g_a_to_b_kj_per_mol": 95.7, "b_at_equilibrium": "<1"}